Reaction thermochemistry, calculated (gas phase, 298.15 K, machine-learned potential, ±2 kJ/mol)

reaction	type	heat of reaction (kJ/mol)
FC(F)(F)OC(Cl)CCl → FC(F)(F)OC=CCl + hydrogen chloride, Cl	reverse of the addition of hydrogen chloride to the C=C bond	66
FC(F)(F)OCCCl → FC(F)(F)OC=CCl + hydrogen, [H][H]	reverse of the hydrogenation of the C=C bond	133
FC(F)(F)OCC(Cl)Br → FC(F)(F)OC=CCl + hydrogen bromide, Br	reverse of the addition of hydrogen bromide to the C=C bond	61
FC(F)(F)OC1CC=CCC1Cl → FC(F)(F)OC=CCl + 1,3-butadiene, C=CC=C	reverse of the Diels-Alder reaction with 1,3-butadiene	191
FC(F)(Cl)C=CBr + hydrogen chloride, Cl → FC(F)C=CBr + chlorine, ClCl	reverse of the chlorination of a saturated carbon	121
FC(F)C(Br)CBr → FC(F)C=CBr + hydrogen bromide, Br	reverse of the addition of hydrogen bromide to the C=C bond	74
OC(CBr)C(F)F → FC(F)C=CBr + water, O	reverse of the addition of water to the C=C bond	58
FC(F)CCBr → FC(F)C=CBr + hydrogen, [H][H]	reverse of the hydrogenation of the C=C bond	143
FC(F)C=CC1CC1Cl + hydrogen chloride, Cl → FC(F)C=CC1CC1 + chlorine, ClCl	reverse of the chlorination of a saturated carbon	117
FC(F)C=CC1(Cl)CC1 + hydrogen chloride, Cl → FC(F)C=CC1CC1 + chlorine, ClCl	reverse of the chlorination of a saturated carbon	118
CC(C)C=CC(F)F → FC(F)C=CC1CC1 + hydrogen, [H][H]	reverse of the opening of the three-membered ring with hydrogen	158
FC(F)C(Br)CC1CC1 → FC(F)C=CC1CC1 + hydrogen bromide, Br	reverse of the addition of hydrogen bromide to the C=C bond	67
FC(Br)CCl → FC=CCl + hydrogen bromide, Br	reverse of the addition of hydrogen bromide to the C=C bond	77
FCC(Cl)Cl → FC=CCl + hydrogen chloride, Cl	reverse of the addition of hydrogen chloride to the C=C bond	56
OC(F)CCl → FC=CCl + water, O	reverse of the addition of water to the C=C bond	92
FC(Cl)CCl → FC=CCl + hydrogen chloride, Cl	reverse of the addition of hydrogen chloride to the C=C bond	74
C=CF + toluene, Cc1ccccc1 → FC=Cc1ccccc1 + methane, C	reverse of the exchange of groups with methane	-24
O=[N+]([O-])c1ccc(C=CF)cc1 + water, O → FC=Cc1ccccc1 + nitric acid, O[N+](=O)[O-]	reverse of the nitration of the aromatic ring with nitric acid	128
OC(F)Cc1ccccc1 → FC=Cc1ccccc1 + water, O	reverse of the addition of water to the C=C bond	77
FC(Cl)Cc1ccccc1 → FC=Cc1ccccc1 + hydrogen chloride, Cl	reverse of the addition of hydrogen chloride to the C=C bond	61
OC(CF)CBr → FCC=CBr + water, O	reverse of the addition of water to the C=C bond	60
FCCCBr → FCC=CBr + hydrogen, [H][H]	reverse of the hydrogenation of the C=C bond	138
FCC(Br)CBr → FCC=CBr + hydrogen bromide, Br	reverse of the addition of hydrogen bromide to the C=C bond	80
FCC1CC=CCC1Br → FCC=CBr + 1,3-butadiene, C=CC=C	reverse of the Diels-Alder reaction with 1,3-butadiene	188
FCCC(Br)C(F)(F)F → FCC=CC(F)(F)F + hydrogen bromide, Br	reverse of the addition of hydrogen bromide to the C=C bond	68
CC=CCF + fluoroform, FC(F)F → FCC=CC(F)(F)F + methane, C	reverse of the exchange of groups with methane	-24
OC(CF)CC(F)(F)F → FCC=CC(F)(F)F + water, O	reverse of the addition of water to the C=C bond	56
FCC(Br)CC(F)(F)F → FCC=CC(F)(F)F + hydrogen bromide, Br	reverse of the addition of hydrogen bromide to the C=C bond	74
FCC(Br)C(Br)C1CC1 → FCC=CC1CC1 + bromine, BrBr	reverse of the addition of bromine to the C=C bond	125
FCC(Br)CC1CC1 → FCC=CC1CC1 + hydrogen bromide, Br	reverse of the addition of hydrogen bromide to the C=C bond	71
FCCC(Cl)C1CC1 → FCC=CC1CC1 + hydrogen chloride, Cl	reverse of the addition of hydrogen chloride to the C=C bond	74
FCCC(Br)C1CC1 → FCC=CC1CC1 + hydrogen bromide, Br	reverse of the addition of hydrogen bromide to the C=C bond	82
OCC=CCF + hydrogen chloride, Cl → FCC=CCCl + water, O	reverse of the exchange of chlorine for hydroxyl	-24
FCC=CC(Cl)Cl + hydrogen chloride, Cl → FCC=CCCl + chlorine, ClCl	reverse of the chlorination of a saturated carbon	111
OC(CF)CCCl → FCC=CCCl + water, O	reverse of the addition of water to the C=C bond	57
OC(CCl)CCF → FCC=CCCl + water, O	reverse of the addition of water to the C=C bond	59
N#CCC(Cl)B(O)O → N#CC=CB(O)O + hydrogen chloride, Cl	reverse of the addition of hydrogen chloride to the C=C bond	46
NC(=O)C=CB(O)O → N#CC=CB(O)O + water, O	reverse of the addition of water to the C≡N bond	87
N#CCC(Br)B(O)O → N#CC=CB(O)O + hydrogen bromide, Br	reverse of the addition of hydrogen bromide to the C=C bond	54
N#CC1CC=CCC1B(O)O → N#CC=CB(O)O + 1,3-butadiene, C=CC=C	reverse of the Diels-Alder reaction with 1,3-butadiene	151
N#CC1CC=CCC1C(N)=O → N#CC=CC(N)=O + 1,3-butadiene, C=CC=C	reverse of the Diels-Alder reaction with 1,3-butadiene	167
N#CCC(Cl)C(N)=O → N#CC=CC(N)=O + hydrogen chloride, Cl	reverse of the addition of hydrogen chloride to the C=C bond	52
N#CCC(Br)C(N)=O → N#CC=CC(N)=O + hydrogen bromide, Br	reverse of the addition of hydrogen bromide to the C=C bond	58
hydrogen cyanide, C#N + CC=CC(N)=O → N#CC=CC(N)=O + methane, C	reverse of the exchange of groups with methane	-29
N#CC(Br)CC1CC1 → N#CC=CC1CC1 + hydrogen bromide, Br	reverse of the addition of hydrogen bromide to the C=C bond	46
NC(=O)C=CC1CC1 → N#CC=CC1CC1 + water, O	reverse of the addition of water to the C≡N bond	74
N#CC=CC1CC1Cl + hydrogen chloride, Cl → N#CC=CC1CC1 + chlorine, ClCl	reverse of the chlorination of a saturated carbon	115
N#CCCC1CC1 → N#CC=CC1CC1 + hydrogen, [H][H]	reverse of the hydrogenation of the C=C bond	119